Bond lengths and angles, calculated (gas phase, atoms numbered as in the SMILES, hydrogens last)

C=C(C)[C@H]1O[C@@H]1CO:

bond	length (Å)
C1=C2	1.333
C2-C3	1.499
C2-C4	1.484
C4-O5	1.435
O5-C6	1.432
C6-C7	1.504
C7-O8	1.409
C6-C4	1.466

angle	value (degrees)
C1-C2-C3	123.8
C1-C2-C4	121.4
C3-C2-C4	114.8
C2-C4-O5	117.4
C2-C4-C6	121.5
O5-C4-C6	59.2
C4-O5-C6	61.5
O5-C6-C7	114.2
O5-C6-C4	59.3
C7-C6-C4	122.2
C6-C7-O8	112.0

C=C[C@H](C)CN(C)C:

bond	length (Å)
C1=C2	1.332
C2-C3	1.499
C3-C4	1.526
C3-C5	1.530
C5-N6	1.455
N6-C7	1.451
N6-C8	1.451

angle	value (degrees)
C1-C2-C3	124.9
C2-C3-C4	110.8
C2-C3-C5	108.8
C4-C3-C5	111.1
C3-C5-N6	114.0
C5-N6-C7	111.4
C5-N6-C8	109.8
C7-N6-C8	109.8